Boat cut from gallium nitride, Ga11N11, heated, 1.5 ps at each temperature, computed

| temperature (K) | bonds left from before heating | pieces | outcome |
| --- | --- | --- | --- |
| 300 | 100% | 1 | bends but holds |
| 700 | 100% | 1 | folds up |
| 1100 | 96% | 1 | folds up |
| 1600 | 84% | 1 | rearranges |
| 2200 | 92% | 1 | bends but holds |


Cross cut from potassium bromide, K18Br18

Root-mean-square spreads of the atoms along three axes (Å): as cut 4.3 × 3.5 × 3.3, relaxed 3.8 × 3.6 × 2.4

Energy released: 9.9 eV, ±2%

As cut (Å):
K (-9.58, -3.19, -0.00); K (-9.61, -0.03, -3.19); Br (-9.57, -0.01, -0.01); Br (-6.39, -3.19, 0.01); Br (-6.42, 0.02, -3.16); K (-6.37, 0.00, -0.03); K (-3.19, -3.20, 0.00); K (-3.19, 0.01, -3.19); Br (-3.22, -0.03, -0.01); K (-0.06, -9.59, -3.20); Br (0.01, -9.57, -0.01); Br (0.01, -6.40, -3.17); K (0.01, -6.40, 0.02); K (-0.04, -3.19, -9.60); Br (0.01, -3.22, -6.42); K (0.01, -3.23, -3.22); Br (-0.01, -3.17, 0.01); K (-0.02, -3.18, 3.21); Br (0.05, -3.23, 6.42); Br (-0.00, -0.02, -9.64); K (-0.00, 0.01, -6.42); Br (-0.01, -0.02, -3.18); K (-0.01, 0.02, 0.01); Br (0.02, 0.03, 3.18); K (0.03, 0.00, 6.40); K (-0.01, 3.18, -3.20); Br (-0.02, 3.18, -0.02); Br (-0.04, 6.39, -3.22); K (0.01, 6.37, 0.02); K (3.20, -3.24, -0.03); K (3.21, 0.02, -3.21); Br (3.22, -0.02, -0.01); Br (6.38, -3.19, 0.00); Br (6.41, -0.02, -3.18); K (6.42, -0.02, 0.00); Br (9.59, 0.00, 0.02)

Relaxed (Å):
K (-6.70, -2.24, 2.09); K (-6.73, 2.02, -2.22); Br (-6.93, -0.24, -0.19); Br (-3.77, -2.80, 1.76); Br (-3.80, 1.66, -2.80); K (-3.60, -0.49, -0.44); K (-1.00, -3.83, 0.63); K (-1.04, 0.56, -3.82); Br (-2.56, 1.67, 1.68); K (-0.81, -8.60, -2.84); Br (1.48, -9.80, -1.41); Br (-0.50, -5.71, -1.92); K (2.00, -7.00, -0.20); K (-1.15, -2.61, -8.60); Br (-0.55, -2.00, -5.68); K (1.20, -3.26, -3.23); Br (1.16, -5.41, 2.44); K (-0.39, -4.00, 4.83); Br (-2.81, -2.67, 6.13); Br (1.16, -1.29, -9.86); K (1.92, -0.28, -7.03); Br (1.07, 2.37, -5.46); K (0.49, 0.83, 0.80); Br (0.31, -1.55, 2.92); K (-2.55, -0.62, 3.87); K (-0.53, 4.75, -4.08); Br (0.27, 2.91, -1.59); Br (-2.98, 5.99, -2.77); K (-2.61, 3.82, -0.65); K (2.78, -2.79, 1.45); K (2.74, 1.44, -2.84); Br (-0.56, -1.34, -1.32); Br (3.55, -4.39, -1.17); Br (3.51, -1.19, -4.42); K (5.22, -1.97, -2.00); Br (3.59, -0.06, -0.10)